# Calculated bond dissociation enthalpy by substituent (gas phase, 298.15 K, machine-learned potential, ±2 kJ/mol)

substituent: molecule | product | bond dissociation enthalpy (kJ/mol)
methyl: CC(=O)CCNC(=O)C(C)N | [CH2]CC(C)=O + CC(N)C([NH])=O | 413
propynyl: CC#CC(N)C(=O)NCCC(C)=O | CC#CC(N)C([NH])=O + [CH2]CC(C)=O | 418
fluoro: CC(=O)CCNC(=O)C(N)F | [CH2]CC(C)=O + [NH]C(=O)C(N)F | 419
vinyl: C=CC(N)C(=O)NCCC(C)=O | C=CC(N)C([NH])=O + [CH2]CC(C)=O | 420
4-fluorophenyl: CC(=O)CCNC(=O)C(N)c1ccc(F)cc1 | [CH2]CC(C)=O + [NH]C(=O)C(N)c1ccc(F)cc1 | 423